# Calculated bonds broken and formed (gas phase, 298.15 K, bond dissociation enthalpies in kJ/mol, ±2 kJ/mol)

CC(C)(C)C(=O)C=CCO + OO (hydrogen peroxide) -> O=C(O)C=CCO + CC(C)(C)O (tert-butanol)
Broken: C-C in CC(C)(C)C(=O)C=CCO 334, O-O in OO (hydrogen peroxide) 210
Formed: C-O in O=C(O)C=CCO 456, C-O in CC(C)(C)O (tert-butanol) 402
ΔH = 544 - 858 = -314 kJ/mol